Geometry (calculated, isolated molecules, Å, at the energy minimum):

**CC(=O)Nc1c(P(C)C)cncc1S(C)(=O)=O, C10H15N2O3PS**

Rotational constants (GHz): 0.603, 0.307, 0.232

32
CC(=O)Nc1c(P(C)C)cncc1S(C)(=O)=O C10H15N2O3PS
H -0.638 2.835 1.503
C 0.012 -0.257 -2.823
O -0.935 -2.954 -3.147
H 1.245 2.510 -1.713
C -0.180 -0.975 -1.649
H 0.140 -1.451 3.623
H 0.110 -2.136 0.684
H -1.627 -1.380 3.616
C -2.575 -2.295 -1.244
C 2.954 2.384 0.441
O -0.288 -3.436 -0.800
P 1.418 1.629 1.118
H 3.616 1.602 0.071
C 0.840 1.507 -1.664
O -1.191 0.455 1.873
H -3.058 -1.632 -1.955
H -0.769 -2.645 2.695
H 0.350 3.686 0.288
C 0.371 3.131 1.227
H 2.781 3.112 -0.351
C 0.734 0.876 -0.422
N 0.004 -1.135 0.768
H -0.248 -0.707 -3.771
C 0.176 -0.407 -0.416
H 0.775 3.776 2.007
N 0.503 0.981 -2.844
C -0.751 -1.605 3.016
H -3.056 -3.271 -1.236
H -2.567 -1.862 -0.246
S -0.914 -2.574 -1.769
C -0.692 -0.652 1.855
H 3.459 2.889 1.265

**CC(=O)Nc1c(S(=O)(=O)c2cn[nH]n2)c[nH]c1N(C)C, C10H14N6O3S**

Rotational constants (GHz): 0.483, 0.262, 0.220

34
CC(=O)Nc1c(S(=O)(=O)c2cn[nH]n2)c[nH]c1N(C)C C10H14N6O3S
H -0.788 3.665 -0.415
C 3.134 -1.023 -2.524
H -3.306 0.385 1.263
N 2.214 0.826 -1.686
H -1.540 -0.961 4.151
N 4.133 -0.303 -2.021
C -1.259 -1.118 0.863
O 0.404 1.465 1.555
N 3.521 0.769 -1.542
H -2.066 1.256 2.193
C -0.055 1.854 0.498
H -0.396 -1.898 3.188
H -0.275 -3.464 -1.211
C -0.505 -2.528 -0.737
O -0.384 0.367 -3.187
O 0.439 -1.966 -3.535
H -3.297 0.297 3.030
C 1.943 -0.317 -2.317
C 0.141 3.252 -0.026
S 0.304 -0.800 -2.719
H 4.030 1.503 -1.080
H 0.520 3.881 0.773
N -0.813 1.055 -0.322
C -2.668 0.345 2.142
N -1.038 -2.434 0.506
N -1.856 -0.862 2.095
C -0.372 -1.243 -1.205
H -0.235 -0.131 3.260
H -1.351 -3.203 1.071
H -0.956 1.388 -1.264
H 0.865 3.217 -0.839
C -0.946 -0.960 3.238
C -0.835 -0.342 -0.194
H 3.294 -1.971 -3.003

**CC(=O)Nc1c[nH]c(CCOB(O)O)c1, C8H13BN2O4**

Rotational constants (GHz): 1.455, 0.219, 0.201

28
CC(=O)Nc1c[nH]c(CCOB(O)O)c1 C8H13BN2O4
C -1.641 2.532 0.000
H -0.960 0.100 -1.538
H -5.310 2.234 0.156
O 1.853 -3.626 -0.237
H 0.390 3.063 0.363
C 3.687 -3.733 1.293
O -2.370 1.805 -0.990
H 3.097 -1.289 1.449
H 2.035 1.103 1.192
H -1.844 2.113 0.986
H 3.254 -4.550 1.865
C 0.535 -1.155 -0.702
C 1.510 -0.848 0.217
N -0.138 0.013 -0.967
C 0.374 1.043 -0.234
H -1.962 3.574 -0.005
H 0.284 -2.089 -1.163
O -4.361 2.343 0.136
H 4.236 -3.076 1.964
C 1.412 0.539 0.517
H -0.010 2.834 -1.333
B -3.721 1.704 -0.894
C -0.165 2.430 -0.330
H -5.275 0.880 -1.788
N 2.460 -1.702 0.794
O -4.326 0.951 -1.862
H 4.377 -4.162 0.569
C 2.580 -3.033 0.541

**CC(=O)Nc1c[nH]cc1C, C7H10N2O**

Rotational constants (GHz): 2.563, 0.909, 0.677

20
CC(=O)Nc1c[nH]cc1C C7H10N2O
H 0.436 0.308 3.926
C 0.254 0.944 1.909
O -0.480 1.916 1.905
C -0.337 0.226 -0.360
C -1.027 -0.251 -2.435
H 0.468 -2.578 -0.637
C 0.694 -1.896 -1.460
H 1.749 -1.623 -1.384
H 1.660 1.460 3.413
C 1.099 0.582 3.107
H -1.214 -0.658 -3.412
H 0.997 -0.675 0.923
C -0.192 -0.695 -1.438
N 0.364 0.100 0.846
H 1.787 -0.239 2.917
H 0.566 -2.451 -2.386
C -1.244 1.192 -0.726
N -1.653 0.882 -1.998
H -1.611 2.042 -0.186
H -2.317 1.414 -2.525